**Reaction enthalpies from bond strengths, computed (gas phase, 298.15 K, bond dissociation enthalpies in kJ/mol, ±3 kJ/mol)**

O=C(OCc1ccccc1)C(O)C(F)(F)F + O (water) → OO (hydrogen peroxide) + O=C(CC(F)(F)F)OCc1ccccc1
Broken: O-C in O=C(OCc1ccccc1)C(O)C(F)(F)F 392.4, O-H in O (water) 496.4
Formed: O-O in OO (hydrogen peroxide) 209.5, C-H in O=C(CC(F)(F)F)OCc1ccccc1 419.1
ΔH = 888.8 - 628.6 = 260.2 kJ/mol